Dissociation curves of OC(O)S and formamide, NC=O, H···O, calculated (gas phase, molecules kept rigid in the shapes that they have in contact, zero with the same shapes far apart, ±0.004 eV):

distance (Å): energy (eV)
1.35: -0.164
1.55: -0.539
1.75: -0.616
1.95: -0.575
2.15: -0.495
2.45: -0.371
2.75: -0.270
3.25: -0.159
3.75: -0.096
4.75: -0.040
5.75: -0.018
7.75: -0.006